## Computed bond dissociation enthalpy by substituent (isolated molecules, 298.15 K, machine-learned potential, ±0.02 eV)

substituent	molecule	product	bond dissociation enthalpy (eV)
silyl	COC(=O)C(=O)CCC(=O)[SiH3]	[CH2]CC(=O)C(=O)OC + O=[C][SiH3]	3.299
dimethylphosphino	COC(=O)C(=O)CCC(=O)P(C)C	[CH2]CC(=O)C(=O)OC + CP(C)[C]=O	3.409
H	COC(=O)C(=O)CCC=O	[CH2]CC(=O)C(=O)OC + [CH]=O	3.665
4-aminophenyl	COC(=O)C(=O)CCC(=O)c1ccc(N)cc1	[CH2]CC(=O)C(=O)OC + Nc1ccc([C]=O)cc1	3.693
2-furyl	COC(=O)C(=O)CCC(=O)c1ccco1	[CH2]CC(=O)C(=O)OC + O=[C]c1ccco1	3.736
2-hydroxyethyl	COC(=O)C(=O)CCC(=O)CCO	[CH2]CC(=O)C(=O)OC + O=[C]CCO	3.741

substituent	molecule	product	bond dissociation enthalpy (eV)
bromo	O=CCCBr	[CH]=O + [CH2]CBr	3.503
silyl	O=CCC[SiH3]	[CH]=O + [CH2]C[SiH3]	3.533
dimethylphosphino	CP(C)CCC=O	[CH2]CP(C)C + [CH]=O	3.569
tert-butyl	CC(C)(C)CCC=O	[CH2]CC(C)(C)C + [CH]=O	3.608
mercapto	O=CCCS	[CH]=O + [CH2]CS	3.612
dimethylamino	CN(C)CCC=O	[CH2]CN(C)C + [CH]=O	3.621
fluoro	O=CCCF	[CH]=O + [CH2]CF	3.625
H	CCC=O	[CH2]C + [CH]=O	3.626
ethyl	CCCCC=O	[CH2]CCC + [CH]=O	3.628
methyl	CCCC=O	[CH2]CC + [CH]=O	3.630
acetoxy	CC(=O)OCCC=O	[CH2]COC(C)=O + [CH]=O	3.633
isopropenyl	C=C(C)CCC=O	[CH2]CC(=C)C + [CH]=O	3.639
2-thienyl	O=CCCc1cccs1	[CH]=O + [CH2]Cc1cccs1	3.641
2-hydroxyethyl	O=CCCCCO	[CH]=O + [CH2]CCCO	3.643
4-pyridyl	O=CCCc1ccncc1	[CH]=O + [CH2]Cc1ccncc1	3.646
4-cyanophenyl	N#Cc1ccc(CCC=O)cc1	[CH2]Cc1ccc(C#N)cc1 + [CH]=O	3.647
difluoromethyl	O=CCCC(F)F	[CH]=O + [CH2]CC(F)F	3.648
4-nitrophenyl	O=CCCc1ccc([N+](=O)[O-])cc1	[CH]=O + [CH2]Cc1ccc([N+](=O)[O-])cc1	3.649
allyl	C=CCCCC=O	[CH2]CCC=C + [CH]=O	3.651
4-methylphenyl	Cc1ccc(CCC=O)cc1	[CH2]Cc1ccc(C)cc1 + [CH]=O	3.653
phenoxy	O=CCCOc1ccccc1	[CH]=O + [CH2]COc1ccccc1	3.653
nitro	O=CCC[N+](=O)[O-]	[CH]=O + [CH2]C[N+](=O)[O-]	3.655
benzyl	O=CCCCc1ccccc1	[CH]=O + [CH2]CCc1ccccc1	3.657
cyano	N#CCCC=O	[CH2]CC#N + [CH]=O	3.659
propargyl	C#CCCCC=O	C#CCC[CH2] + [CH]=O	3.663
aminomethyl	NCCCC=O	[CH2]CCN + [CH]=O	3.664
carboxy	O=CCCC(=O)O	[CH]=O + [CH2]CC(=O)O	3.665
ethynyl	C#CCCC=O	C#CC[CH2] + [CH]=O	3.665
oxiranyl	O=CCCC1CO1	[CH]=O + [CH2]CC1CO1	3.665
propynyl	CC#CCCC=O	[CH2]CC#CC + [CH]=O	3.668
hydroxymethyl	O=CCCCO	[CH]=O + [CH2]CCO	3.668
methoxymethyl	COCCCC=O	[CH2]CCOC + [CH]=O	3.669
chloromethyl	O=CCCCCl	[CH]=O + [CH2]CCCl	3.672
cyanomethyl	N#CCCCC=O	[CH2]CCC#N + [CH]=O	3.672
2-oxopropyl	CC(=O)CCCC=O	[CH2]CCC(C)=O + [CH]=O	3.675
methoxycarbonyl	COC(=O)CCC=O	[CH2]CC(=O)OC + [CH]=O	3.675
acetyl	CC(=O)CCC=O	[CH2]CC(C)=O + [CH]=O	3.694
carbamoyl	NC(=O)CCC=O	[CH2]CC(N)=O + [CH]=O	3.696
hydroxy	O=CCCO	[CH]=O + [CH2]CO	3.714
acetamido	CC(=O)NCCC=O	[CH2]CNC(C)=O + [CH]=O	3.745

substituent	molecule	product	bond dissociation enthalpy (eV)
vinyl	C=CCCC(Br)c1cccs1	C=C[CH]CC(Br)c1cccs1 + [H]	3.762
4-methoxyphenyl	COc1ccc(CCC(Br)c2cccs2)cc1	COc1ccc([CH]CC(Br)c2cccs2)cc1 + [H]	3.875
acetyl	CC(=O)CCC(Br)c1cccs1	CC(=O)[CH]CC(Br)c1cccs1 + [H]	4.032
methylthio	CSCCC(Br)c1cccs1	CS[CH]CC(Br)c1cccs1 + [H]	4.045
trimethylsilyl	C[Si](C)(C)CCC(Br)c1cccs1	C[Si](C)(C)[CH]CC(Br)c1cccs1 + [H]	4.229
propargyl	C#CCCCC(Br)c1cccs1	C#CC[CH]CC(Br)c1cccs1 + [H]	4.320
H	CCC(Br)c1cccs1	[CH2]CC(Br)c1cccs1 + [H]	4.415